# Heats of reaction, calculated (gas phase, 298.15 K, machine-learned potential, ±0.8 kcal/mol)

reaction                                                                       type                                     reaction enthalpy (kcal/mol)
C=CC1CCCCC1c1ccccc1 + C=CC=C (1,3-butadiene) = C1=CCC(C2CCCCC2c2ccccc2)CC1     Diels-Alder reaction with 1,3-butadiene  -38.6
CC(=O)C1CCCCC1C(=O)O + NO (hydroxylamine) = CC(=NO)C1CCCCC1C(=O)O + O (water)  oxime formation                          -9.9
CC(=O)C1CCCCC1C(C)(C)C + O (water) = CC(C)(C)C1CCCCC1C(C)(O)O                  hydration of the carbonyl group          0.5
CC(=O)C1CCCCC1C1CC1 + C (methane) = CC1CCCCC1C1CC1 + CC=O (acetaldehyde)       exchange of groups with methane          10.1